Vibrations, calculated (gas phase, harmonic):

c1cc2c(nn1)N(C[C@@H]1SCC[C@H]3OCC[C@H]13)COC2, C14H19N3O2S:

Frequencies (harmonic, cm-1): 35, 42, 61, 102, 113, 128, 148, 162, 193, 195, 261, 284, 303, 331, 335, 360, 371, 411, 434, 442, 457, 490, 536, 552, 577, 586, 652, 669, 693, 701, 742, 765, 783, 803, 852, 858, 868, 874, 922, 957, 964, 970, 982, 995, 1012, 1029, 1031, 1043, 1071, 1084, 1094, 1112, 1127, 1131, 1147, 1154, 1163, 1190, 1211, 1226, 1229, 1243, 1251, 1261, 1274, 1277, 1292, 1307, 1321, 1331, 1338, 1342, 1347, 1354, 1370, 1379, 1381, 1407, 1411, 1429, 1430, 1447, 1471, 1476, 1493, 1497, 1499, 1523, 1529, 1541, 1598, 1649, 2944, 2996, 3007, 3024, 3032, 3036, 3040, 3042, 3061, 3076, 3093, 3107, 3112, 3114, 3116, 3140, 3143, 3181, 3204
Zero-point energy: 205.8 kcal/mol
Entropy at 298.15 K (vibrations below 60 cm^-1 counted as 60): 542.2 J/(mol K)
Rotational constants (GHz): 0.450, 0.317, 0.233

c1cc2c(nn1)NCCC2, C7H9N3:

Frequencies (harmonic, cm-1): 93, 146, 276, 302, 369, 411, 433, 495, 529, 579, 605, 670, 750, 776, 843, 867, 895, 899, 969, 976, 1034, 1061, 1104, 1125, 1162, 1190, 1209, 1238, 1247, 1295, 1324, 1348, 1375, 1383, 1409, 1476, 1485, 1493, 1518, 1542, 1606, 1643, 2980, 3030, 3053, 3085, 3100, 3109, 3179, 3203, 3617
Zero-point energy: 99.4 kcal/mol
Entropy at 298.15 K (vibrations below 60 cm^-1 counted as 60): 361.2 J/(mol K)
Rotational constants (GHz): 2.953, 1.200, 0.878

c1cc2c(nn1)NCO2, C5H5N3O:

Frequencies (harmonic, cm-1): 134, 207, 292, 388, 437, 509, 564, 617, 645, 763, 781, 836, 850, 914, 954, 994, 1020, 1052, 1096, 1147, 1212, 1230, 1272, 1346, 1352, 1438, 1451, 1502, 1560, 1625, 1684, 3010, 3124, 3194, 3229, 3616
Zero-point energy: 65.8 kcal/mol
Entropy at 298.15 K (vibrations below 60 cm^-1 counted as 60): 336.1 J/(mol K)
Rotational constants (GHz): 3.931, 1.669, 1.185

c1cc2c(nn1)SCCCC2, C8H10N2S:

Frequencies (harmonic, cm-1): 88, 102, 192, 235, 280, 304, 333, 376, 426, 461, 487, 549, 606, 673, 708, 783, 807, 824, 858, 888, 895, 955, 988, 1016, 1051, 1059, 1114, 1119, 1150, 1158, 1176, 1217, 1266, 1268, 1288, 1334, 1356, 1381, 1390, 1404, 1448, 1464, 1480, 1488, 1496, 1582, 1613, 3026, 3030, 3035, 3049, 3072, 3083, 3088, 3106, 3181, 3200
Zero-point energy: 107.2 kcal/mol
Entropy at 298.15 K (vibrations below 60 cm^-1 counted as 60): 393.0 J/(mol K)
Rotational constants (GHz): 1.727, 0.854, 0.625